Conformers (computed, isolated molecules, atoms numbered as in the SMILES, hydrogens last, ±0.004 eV)

**COC(=O)c1cccc([C@H](O)c2nc(C=O)nc([P@@](C)CN)n2)n1**

conformer	shape	energy above the lowest (eV)
1	C1-O2-C3-O4 -6°; O2-C3-C5-C6 169°; C8-C9-C10-O11 -155°; C9-C10-O11-H32 -31°; C9-C10-C12-N13 -109°; hydrogen bond O11-H···N24 2.07 Å	0.000
2	C1-O2-C3-O4 -1°; O2-C3-C5-C6 -177°; C8-C9-C10-O11 24°; C9-C10-O11-H32 -161°; C9-C10-C12-N13 160°; hydrogen bond O11-H···N13 2.16 Å	0.012
3	C1-O2-C3-O4 0°; O2-C3-C5-C6 -179°; C8-C9-C10-O11 -163°; C9-C10-O11-H32 -25°; C9-C10-C12-N13 88°; hydrogen bond O11-H···N24 2.03 Å	0.034
4	C1-O2-C3-O4 0°; O2-C3-C5-C6 -176°; C8-C9-C10-O11 38°; C9-C10-O11-H32 -118°; C9-C10-C12-N13 -63°; hydrogen bond O11-H···N23 1.98 Å	0.094
5	C1-O2-C3-O4 0°; O2-C3-C5-C6 179°; C8-C9-C10-O11 -41°; C9-C10-O11-H32 -82°; C9-C10-C12-N13 -92°; hydrogen bond O11-H···N23 2.21 Å	0.135

**COC(=O)c1cccc(/C=C(/c2ccc(SC)[nH]2)C(C)(C)C)c1**

conformer	shape	energy above the lowest (eV)
1	C1-O2-C3-O4 0°; O2-C3-C5-C6 -1°; C8-C9-C10-C11 -111°; C10-C11-C12-C13 -65°; C14-C15-S16-C17 -95°	0.000
2	C1-O2-C3-O4 0°; O2-C3-C5-C6 -2°; C8-C9-C10-C11 -104°; C10-C11-C12-C13 114°; C14-C15-S16-C17 -89°	0.010
3	C1-O2-C3-O4 1°; O2-C3-C5-C6 -179°; C8-C9-C10-C11 74°; C10-C11-C12-C13 -62°; C14-C15-S16-C17 -96°	0.010
4	C1-O2-C3-O4 0°; O2-C3-C5-C6 179°; C8-C9-C10-C11 -79°; C10-C11-C12-C13 59°; C14-C15-S16-C17 -91°	0.012
5	C1-O2-C3-O4 0°; O2-C3-C5-C6 0°; C8-C9-C10-C11 73°; C10-C11-C12-C13 -61°; C14-C15-S16-C17 -94°	0.013

**COC(=O)c1cccc(/C=C(\c2ccc(SC)[nH]2)C(C)(C)C)c1**

conformer	shape	energy above the lowest (eV)
1	C1-O2-C3-O4 0°; O2-C3-C5-C6 -175°; C8-C9-C10-C11 -150°; C10-C11-C12-C13 -117°; C14-C15-S16-C17 96°	0.000
2	C1-O2-C3-O4 0°; O2-C3-C5-C6 -1°; C8-C9-C10-C11 -28°; C10-C11-C12-C13 117°; C14-C15-S16-C17 -95°	0.037
3	C1-O2-C3-O4 0°; O2-C3-C5-C6 0°; C8-C9-C10-C11 23°; C10-C11-C12-C13 -115°; C14-C15-S16-C17 -89°	0.061
4	C1-O2-C3-O4 0°; O2-C3-C5-C6 6°; C8-C9-C10-C11 -152°; C10-C11-C12-C13 -117°; C14-C15-S16-C17 -90°	0.089

**COC(=O)c1cccc(/C=C\n2nccn2)c1**

conformer	shape	energy above the lowest (eV)
1	C1-O2-C3-O4 1°; O2-C3-C5-C6 -176°; C8-C9-C10-C11 -142°; C10-C11-N12-N13 18°	0.000
2	C1-O2-C3-O4 0°; O2-C3-C5-C6 2°; C8-C9-C10-C11 -41°; C10-C11-N12-N13 -16°	0.002
3	C1-O2-C3-O4 0°; O2-C3-C5-C6 3°; C8-C9-C10-C11 -143°; C10-C11-N12-N13 22°	0.003
4	C1-O2-C3-O4 0°; O2-C3-C5-C6 -180°; C8-C9-C10-C11 -42°; C10-C11-N12-N13 -18°	0.004
5	C1-O2-C3-O4 0°; O2-C3-C5-C6 -178°; C8-C9-C10-C11 -94°; C10-C11-N12-N13 0°	0.041

**COC(=O)c1cccc(/C=N/O)c1[C@H](C)c1[nH]c(O)cc1B(O)O**

conformer	shape	energy above the lowest (eV)
1	C1-O2-C3-O4 1°; O2-C3-C5-C6 -58°; C8-C9-C10-N11 -34°; C10-N11-O12-H32 178°; C9-C13-C14-C15 -93°	0.000
2	C1-O2-C3-O4 0°; O2-C3-C5-C6 56°; C8-C9-C10-N11 -25°; C10-N11-O12-H32 -180°; C9-C13-C14-C15 -143°; hydrogen bond N17-H···O4 1.93 Å	0.062
3	C1-O2-C3-O4 -4°; O2-C3-C5-C6 126°; C8-C9-C10-N11 -165°; C10-N11-O12-H32 -180°; C9-C13-C14-C15 -90°	0.114
4	C1-O2-C3-O4 1°; O2-C3-C5-C6 -56°; C8-C9-C10-N11 18°; C10-N11-O12-H32 -1°; C9-C13-C14-C15 -96°; hydrogen bond N17-H···O4 2.29 Å	0.202

**COC(=O)c1cccc(/C=N/c2cncnn2)c1**

conformer	shape	energy above the lowest (eV)
1	C1-O2-C3-O4 0°; O2-C3-C5-C6 -179°; C8-C9-C10-N11 0°; C10-N11-C12-C13 152°	0.000
2	C1-O2-C3-O4 0°; O2-C3-C5-C6 0°; C8-C9-C10-N11 -1°; C10-N11-C12-C13 152°	0.003
3	C1-O2-C3-O4 0°; O2-C3-C5-C6 0°; C8-C9-C10-N11 -180°; C10-N11-C12-C13 -151°	0.020
4	C1-O2-C3-O4 0°; O2-C3-C5-C6 -179°; C8-C9-C10-N11 179°; C10-N11-C12-C13 -179°	0.024